Computed enthalpies of isomers (gas phase, 298.15 K):

**C16H18O (±1.1 kJ/mol)**

isomer: relative enthalpy (kJ/mol)
CC(C)(C)/C=C/c1cccc(-c2ccco2)c1: 0.0
CC(C)(C)/C=C\c1cccc(-c2ccco2)c1: 23.0

**C10H9F3 (±2 kJ/mol)**

C=C(C)c1cccc(C(F)(F)F)c1: 0.0
C=Cc1ccc(C(F)(F)F)cc1C: 1.1
C=CCc1cccc(C(F)(F)F)c1: 17.2
FC(F)(F)c1cccc(C2CC2)c1: 38.5
FC(F)(F)c1ccccc1C1CC1: 47.2

**C10H16N6O2S (±1.2 kJ/mol)**

O=C(Nc1ncn[nH]1)N[C@H]1SCCO[C@@H]2NCC[C@@H]21: 0.0
O=C(Nc1ncn[nH]1)N[C@H]1SCCO[C@H]2NCC[C@@H]12: 2.5
O=C(Nc1ncn[nH]1)N[C@H]1SCCO[C@@H]2NCC[C@H]21: 14.2
O=C(Nc1ncn[nH]1)N[C@H]1SCCO[C@H]2NCC[C@H]12: 25.3